Reaction thermochemistry (computed, gas phase, 298.15 K, machine-learned potential, ±0.7 kcal/mol)

reaction: heat of reaction (kcal/mol)
CN(C)C(=O)CCC=O + CN → CN=CCCC(=O)N(C)C + O: -3.5
CN(C)C(=O)CCC=O + O → CNC + O=CCCC(=O)O: 6.3
CN(C)C(=O)CCC=O + C → C=O + CCCC(=O)N(C)C: 12.4
CN(C)C(=O)CCC=O + [H][H] → CN(C)C(=O)CCCO: -17.4
CCNS(=O)(=O)COC(C)=O + O → CC(=O)O + CCNS(=O)(=O)CO: 0.5
CCNS(=O)(=O)COC(C)=O + ClCl → CC(=O)OCS(=O)(=O)NC(C)Cl + Cl: -30.5
CCNS(=O)(=O)COC(C)=O + ClCl → CCNS(=O)(=O)COC(=O)CCl + Cl: -22.7
CCNS(=O)(=O)COC(C)=O + C → CC + CNS(=O)(=O)COC(C)=O: 4.7
O=S(=O)(NCC(F)(F)F)c1cccc(CO)c1 + ClCl → O=S(=O)(NCC(F)(F)F)c1ccc(Cl)c(CO)c1 + Cl: -28.9
O=S(=O)(NCC(F)(F)F)c1cccc(CO)c1 + ClCl → O=S(=O)(NCC(F)(F)F)c1cc(Cl)cc(CO)c1 + Cl: -28.3
O=S(=O)(NCC(F)(F)F)c1cccc(CO)c1 + O[N+](=O)[O-] → O=[N+]([O-])c1c(CO)cccc1S(=O)(=O)NCC(F)(F)F + O: -24.4
O=S(=O)(NCC(F)(F)F)c1cccc(CO)c1 → O=Cc1cccc(S(=O)(=O)NCC(F)(F)F)c1 + [H][H]: 15.0
NCCOc1cccc(CN)c1 + C → CCN + COc1cccc(CN)c1: 5.9
NCCOc1cccc(CN)c1 + ClCl → NCc1cccc(OC(Cl)CN)c1 + Cl: -32.9
NCCOc1cccc(CN)c1 + ClCl → NCCOc1ccc(Cl)c(CN)c1 + Cl: -30.1
NCCOc1cccc(CN)c1 + ClCl → NCCOc1cccc(CN)c1Cl + Cl: -29.1
CCC1CCC(=O)C(F)C1 + C → CC + CC1CCC(=O)C(F)C1: 2.1
CCC1CCC(=O)C(F)C1 + NO → CCC1CCC(=NO)C(F)C1 + O: -11.8
CCC1CCC(=O)C(F)C1 + ClCl → CCC1(Cl)CCC(=O)C(F)C1 + Cl: -32.6
CCC1CCC(=O)C(F)C1 + O → CCC1CCC(O)(O)C(F)C1: -10.2
C[SiH2]c1ccc(C#N)cc1 + O[N+](=O)[O-] → C[SiH2]c1ccc(C#N)cc1[N+](=O)[O-] + O: -29.8
C[SiH2]c1ccc(C#N)cc1 + O → C[SiH2]c1ccc(C(N)=O)cc1: -17.5
C[SiH2]c1ccc(C#N)cc1 + C → C#N + C[SiH2]c1ccc(C)cc1: 8.6
C[SiH2]c1ccc(C#N)cc1 + ClCl → C[SiH2]c1ccc(C#N)c(Cl)c1 + Cl: -27.4